# Reaction energies, calculated (isolated molecules, 298.15 K, machine-learned potential, ±0.8 kcal/mol)

reaction: type | heat of reaction (kcal/mol)
- NC(=O)CC(=O)Nc1cccc(F)c1 + chlorine (ClCl) = NC(=O)CC(=O)Nc1cccc(F)c1Cl + hydrogen chloride (Cl): chlorination of the aromatic ring | -26.2
- NC(=O)CC(=O)Nc1cccc(F)c1 + chlorine (ClCl) = NC(=O)CC(=O)Nc1cc(F)cc(Cl)c1 + hydrogen chloride (Cl): chlorination of the aromatic ring | -28.7
- NC(=O)CC(=O)Nc1cccc(F)c1 + chlorine (ClCl) = NC(=O)C(Cl)C(=O)Nc1cccc(F)c1 + hydrogen chloride (Cl): chlorination of a saturated carbon | -24.1
- NC(=O)CC(=O)Nc1cccc(F)c1 + methane (C) = CCC(=O)Nc1cccc(F)c1 + formamide (NC=O): exchange of groups with methane | 10.9
- NC(=O)CC(=O)Nc1cccc(F)c1 + nitric acid (O[N+](=O)[O-]) = NC(=O)CC(=O)Nc1cc(F)ccc1[N+](=O)[O-] + water (O): nitration of the aromatic ring with nitric acid | -26.9
- NC(=O)CC(=O)Nc1cccc(F)c1 + water (O) = NC(=O)CC(=O)O + Nc1cccc(F)c1: hydrolysis of the C(=O)-N bond | 4.1
- NC(=O)CC(=O)Nc1cccc(F)c1 + nitric acid (O[N+](=O)[O-]) = NC(=O)CC(=O)Nc1cc(F)cc([N+](=O)[O-])c1 + water (O): nitration of the aromatic ring with nitric acid | -29.4
- NC(=O)CC(=O)Nc1cccc(F)c1 + methane (C) = CC(=O)Nc1cccc(F)c1 + acetamide (CC(N)=O): exchange of groups with methane | 5.2
- NC(=O)CC(=O)Nc1cccc(N)c1 + water (O) = NC(=O)CC(=O)O + Nc1cccc(N)c1: hydrolysis of the C(=O)-N bond | 4.6
- NC(=O)CC(=O)Nc1cccc(N)c1 + methane (C) = CCC(=O)Nc1cccc(N)c1 + formamide (NC=O): exchange of groups with methane | 10.6
- NC(=O)CC(=O)Nc1cccc(N)c1 + methane (C) = CC(=O)Nc1cccc(N)c1 + acetamide (CC(N)=O): exchange of groups with methane | 4.8
- NC(=O)CC(=O)Nc1cccc(N)c1 + chlorine (ClCl) = NC(=O)C(Cl)C(=O)Nc1cccc(N)c1 + hydrogen chloride (Cl): chlorination of a saturated carbon | -24.6
- NC(=O)CC(=O)Nc1cccc(N)c1 + nitric acid (O[N+](=O)[O-]) = NC(=O)CC(=O)Nc1cc(N)ccc1[N+](=O)[O-] + water (O): nitration of the aromatic ring with nitric acid | -31.6
- NC(=O)CC(=O)Nc1cccc(N)c1 + nitric acid (O[N+](=O)[O-]) = NC(=O)CC(=O)Nc1ccc([N+](=O)[O-])c(N)c1 + water (O): nitration of the aromatic ring with nitric acid | -33.9
- NC(=O)CC(=O)Nc1cccc(N)c1 + chlorine (ClCl) = NC(=O)CC(=O)Nc1cccc(N)c1Cl + hydrogen chloride (Cl): chlorination of the aromatic ring | -29.4
- NC(=O)CC(=O)Nc1cccc(N)c1 + chlorine (ClCl) = NC(=O)CC(=O)Nc1ccc(Cl)c(N)c1 + hydrogen chloride (Cl): chlorination of the aromatic ring | -30.6
- NC(=O)CC(=O)Nc1cccc(O)c1 + chlorine (ClCl) = NC(=O)CC(=O)Nc1cccc(O)c1Cl + hydrogen chloride (Cl): chlorination of the aromatic ring | -29.2
- NC(=O)CC(=O)Nc1cccc(O)c1 + water (O) = NC(=O)CC(=O)O + Nc1cccc(O)c1: hydrolysis of the C(=O)-N bond | 4.7
- NC(=O)CC(=O)Nc1cccc(O)c1 + chlorine (ClCl) = NC(=O)C(Cl)C(=O)Nc1cccc(O)c1 + hydrogen chloride (Cl): chlorination of a saturated carbon | -23.7
- NC(=O)CC(=O)Nc1cccc(O)c1 + methane (C) = CC(=O)Nc1cccc(O)c1 + acetamide (CC(N)=O): exchange of groups with methane | 4.9
- NC(=O)CC(=O)Nc1cccc(O)c1 + chlorine (ClCl) = NC(=O)CC(=O)Nc1cc(O)cc(Cl)c1 + hydrogen chloride (Cl): chlorination of the aromatic ring | -29.2
- NC(=O)CC(=O)Nc1cccc(O)c1 + water (O) = ammonia (N) + O=C(O)CC(=O)Nc1cccc(O)c1: hydrolysis of the C(=O)-N bond | 2.8
- NC(=O)CC(=O)Nc1cccc(O)c1 + nitric acid (O[N+](=O)[O-]) = NC(=O)CC(=O)Nc1cc(O)cc([N+](=O)[O-])c1 + water (O): nitration of the aromatic ring with nitric acid | -30.3
- NC(=O)CC(=O)Nc1cccc(O)c1 + nitric acid (O[N+](=O)[O-]) = NC(=O)CC(=O)Nc1cccc(O)c1[N+](=O)[O-] + water (O): nitration of the aromatic ring with nitric acid | -28.9
- NC(=O)CC(=O)Nc1cccc([N+](=O)[O-])c1 + methane (C) = CCC(N)=O + O=CNc1cccc([N+](=O)[O-])c1: exchange of groups with methane | 11.4
- NC(=O)CC(=O)Nc1cccc([N+](=O)[O-])c1 + chlorine (ClCl) = NC(=O)C(Cl)C(=O)Nc1cccc([N+](=O)[O-])c1 + hydrogen chloride (Cl): chlorination of a saturated carbon | -23.1
- NC(=O)CC(=O)Nc1cccc([N+](=O)[O-])c1 + chlorine (ClCl) = NC(=O)CC(=O)Nc1cc(Cl)cc([N+](=O)[O-])c1 + hydrogen chloride (Cl): chlorination of the aromatic ring | -28.0
- NC(=O)CC(=O)Nc1cccc([N+](=O)[O-])c1 + methane (C) = CC(=O)Nc1cccc([N+](=O)[O-])c1 + acetamide (CC(N)=O): exchange of groups with methane | 5.2
- NC(=O)CC(=O)Nc1cccc([N+](=O)[O-])c1 + water (O) = NC(=O)CC(=O)O + Nc1cccc([N+](=O)[O-])c1: hydrolysis of the C(=O)-N bond | 3.8
- NC(=O)CC(=O)Nc1cccc([N+](=O)[O-])c1 + water (O) = ammonia (N) + O=C(O)CC(=O)Nc1cccc([N+](=O)[O-])c1: hydrolysis of the C(=O)-N bond | 3.0
- NC(=O)CC(=O)Nc1cccc([N+](=O)[O-])c1 + nitric acid (O[N+](=O)[O-]) = NC(=O)CC(=O)Nc1cc([N+](=O)[O-])cc([N+](=O)[O-])c1 + water (O): nitration of the aromatic ring with nitric acid | -27.5
- NC(=O)CC(=O)Nc1cccc([N+](=O)[O-])c1 + 3 hydrogen ([H][H]) = NC(=O)CC(=O)Nc1cccc(N)c1 + 2 water (O): reduction of the nitro group with hydrogen | -109.6
- NC(=O)c1cccc(NC(=O)CC=O)c1 + methane (C) = CC(=O)Nc1cccc(C(N)=O)c1 + acetaldehyde (CC=O): exchange of groups with methane | 2.5
- NC(=O)c1cccc(NC(=O)CC=O)c1 + hydrogen peroxide (OO) = NC(=O)c1cccc(NC(=O)CC(=O)O)c1 + water (O): oxidation of the C(=O)-H group with hydrogen peroxide | -88.6
- NC(=O)c1cccc(NC(=O)CC=O)c1 + hydrogen cyanide (C#N) = N#CC(O)CC(=O)Nc1cccc(C(N)=O)c1: addition of hydrogen cyanide to the carbonyl group | -14.1
- NC(=O)c1cccc(NC(=O)CC=O)c1 + hydroxylamine (NO) = NC(=O)c1cccc(NC(=O)CC=NO)c1 + water (O): oxime formation | -13.6
- NC(=O)c1cccc(NC(=O)CC=O)c1 + water (O) = NC(=O)c1cccc(NC(=O)CC(O)O)c1: hydration of the carbonyl group | -9.3
- NC(=O)c1cccc(NC(=O)CC=O)c1 + hydrogen ([H][H]) = NC(=O)c1cccc(NC(=O)CCO)c1: hydrogenation of the C=O bond | -18.8
- NC(=O)c1cccc(NC(=O)CC=O)c1 + methylamine (CN) = CN=CCC(=O)Nc1cccc(C(N)=O)c1 + water (O): imine formation with methylamine | -7.0
- NC(=O)c1cccc(NC(=O)CC=O)c1 + methane (C) = Cc1cccc(NC(=O)CC=O)c1 + formamide (NC=O): exchange of groups with methane | 8.8
- NC(=O)c1cccc(NC(=O)CCl)c1 + chlorine (ClCl) = NC(=O)c1cccc(NC(=O)C(Cl)Cl)c1 + hydrogen chloride (Cl): chlorination of a saturated carbon | -22.9
- NC(=O)c1cccc(NC(=O)CCl)c1 + chlorine (ClCl) = NC(=O)c1cc(NC(=O)CCl)ccc1Cl + hydrogen chloride (Cl): chlorination of the aromatic ring | -26.5
- NC(=O)c1cccc(NC(=O)CCl)c1 + nitric acid (O[N+](=O)[O-]) = NC(=O)c1cc(NC(=O)CCl)cc([N+](=O)[O-])c1 + water (O): nitration of the aromatic ring with nitric acid | -28.7
- NC(=O)c1cccc(NC(=O)CCl)c1 + methane (C) = Cc1cccc(NC(=O)CCl)c1 + formamide (NC=O): exchange of groups with methane | 8.6
- NC(=O)c1cccc(NC(=O)CCl)c1 + nitric acid (O[N+](=O)[O-]) = NC(=O)c1cc(NC(=O)CCl)ccc1[N+](=O)[O-] + water (O): nitration of the aromatic ring with nitric acid | -23.9
- NC(=O)c1cccc(NC(=O)CCl)c1 + water (O) = NC(=O)c1cccc(NC(=O)CO)c1 + hydrogen chloride (Cl): exchange of chlorine for hydroxyl | 4.1
- NC(=O)c1cccc(NC(=O)CCl)c1 + water (O) = ammonia (N) + O=C(CCl)Nc1cccc(C(=O)O)c1: hydrolysis of the C(=O)-N bond | 0.4
- NC(=O)c1cccc(NC(=O)CCl)c1 + methane (C) = CC(=O)Nc1cccc(C(N)=O)c1 + chloromethane (CCl): exchange of groups with methane | 2.8
- NC(=O)c1cccc(NC(=O)C[N+](=O)[O-])c1 + 3 hydrogen ([H][H]) = NCC(=O)Nc1cccc(C(N)=O)c1 + 2 water (O): reduction of the nitro group with hydrogen | -109.4
- NC(=O)c1cccc(NC(=O)C[N+](=O)[O-])c1 + nitric acid (O[N+](=O)[O-]) = NC(=O)c1ccc([N+](=O)[O-])c(NC(=O)C[N+](=O)[O-])c1 + water (O): nitration of the aromatic ring with nitric acid | -27.2
- NC(=O)c1cccc(NC(=O)C[N+](=O)[O-])c1 + chlorine (ClCl) = NC(=O)c1cccc(NC(=O)C[N+](=O)[O-])c1Cl + hydrogen chloride (Cl): chlorination of the aromatic ring | -25.3
- NC(=O)c1cccc(NC(=O)C[N+](=O)[O-])c1 + chlorine (ClCl) = NC(=O)c1ccc(Cl)c(NC(=O)C[N+](=O)[O-])c1 + hydrogen chloride (Cl): chlorination of the aromatic ring | -29.2
- NC(=O)c1cccc(NC(=O)C[N+](=O)[O-])c1 + water (O) = NC(=O)c1cccc(N)c1 + O=C(O)C[N+](=O)[O-]: hydrolysis of the C(=O)-N bond | 5.4
- NC(=O)c1cccc(NC(=O)C[N+](=O)[O-])c1 + nitric acid (O[N+](=O)[O-]) = NC(=O)c1cc(NC(=O)C[N+](=O)[O-])ccc1[N+](=O)[O-] + water (O): nitration of the aromatic ring with nitric acid | -23.8
- NC(=O)c1cccc(NC(=O)C[N+](=O)[O-])c1 + methane (C) = CC[N+](=O)[O-] + NC(=O)c1cccc(NC=O)c1: exchange of groups with methane | 4.6
- NC(=O)c1cccc(NC(=O)C[N+](=O)[O-])c1 + water (O) = ammonia (N) + O=C(C[N+](=O)[O-])Nc1cccc(C(=O)O)c1: hydrolysis of the C(=O)-N bond | 0.5
- NCC(=O)Nc1cccc(-c2ccccc2)c1 + methane (C) = CC(=O)Nc1cccc(-c2ccccc2)c1 + methylamine (CN): exchange of groups with methane | 7.1
- NCC(=O)Nc1cccc(-c2ccccc2)c1 + nitric acid (O[N+](=O)[O-]) = NCC(=O)Nc1cccc(-c2cccc([N+](=O)[O-])c2)c1 + water (O): nitration of the aromatic ring with nitric acid | -31.2
- NCC(=O)Nc1cccc(-c2ccccc2)c1 + chlorine (ClCl) = NCC(=O)Nc1ccc(Cl)c(-c2ccccc2)c1 + hydrogen chloride (Cl): chlorination of the aromatic ring | -27.5
- NCC(=O)Nc1cccc(-c2ccccc2)c1 + chlorine (ClCl) = NCC(=O)Nc1cc(Cl)cc(-c2ccccc2)c1 + hydrogen chloride (Cl): chlorination of the aromatic ring | -29.5
- NCC(=O)Nc1cccc(-c2ccccc2)c1 + nitric acid (O[N+](=O)[O-]) = NCC(=O)Nc1cc(-c2ccccc2)ccc1[N+](=O)[O-] + water (O): nitration of the aromatic ring with nitric acid | -29.9
- NCC(=O)Nc1cccc(-c2ccccc2)c1 + methane (C) = ethylamine (CCN) + O=CNc1cccc(-c2ccccc2)c1: exchange of groups with methane | 11.3
- NCC(=O)Nc1cccc(-c2ccccc2)c1 + water (O) = glycine (NCC(=O)O) + Nc1cccc(-c2ccccc2)c1: hydrolysis of the C(=O)-N bond | 4.3
- NCC(=O)Nc1cccc(-c2ccccc2)c1 + chlorine (ClCl) = NC(Cl)C(=O)Nc1cccc(-c2ccccc2)c1 + hydrogen chloride (Cl): chlorination of a saturated carbon | -30.3
- NCC(=O)Nc1cccc(Br)c1 + nitric acid (O[N+](=O)[O-]) = NCC(=O)Nc1cc(Br)ccc1[N+](=O)[O-] + water (O): nitration of the aromatic ring with nitric acid | -28.5
- NCC(=O)Nc1cccc(Br)c1 + hydrogen chloride (Cl) = NCC(=O)Nc1cccc(Cl)c1 + hydrogen bromide (Br): exchange of bromine for chlorine | 1.1
- NCC(=O)Nc1cccc(Br)c1 + chlorine (ClCl) = NC(Cl)C(=O)Nc1cccc(Br)c1 + hydrogen chloride (Cl): chlorination of a saturated carbon | -29.8
- NCC(=O)Nc1cccc(Br)c1 + chlorine (ClCl) = NCC(=O)Nc1cccc(Br)c1Cl + hydrogen chloride (Cl): chlorination of the aromatic ring | -27.7
- NCC(=O)Nc1cccc(Br)c1 + methane (C) = CC(=O)Nc1cccc(Br)c1 + methylamine (CN): exchange of groups with methane | 7.3
- NCC(=O)Nc1cccc(Br)c1 + water (O) = glycine (NCC(=O)O) + Nc1cccc(Br)c1: hydrolysis of the C(=O)-N bond | 3.9
- NCC(=O)Nc1cccc(Br)c1 + methane (C) = ethylamine (CCN) + O=CNc1cccc(Br)c1: exchange of groups with methane | 11.6
- NCC(=O)Nc1cccc(Br)c1 + nitric acid (O[N+](=O)[O-]) = NCC(=O)Nc1ccc([N+](=O)[O-])c(Br)c1 + water (O): nitration of the aromatic ring with nitric acid | -24.1
- NCC(=O)Nc1cccc(C2CC2)c1 + hydrogen ([H][H]) = CCCc1cccc(NC(=O)CN)c1: opening of the three-membered ring with hydrogen | -36.0
- NCC(=O)Nc1cccc(C2CC2)c1 + methane (C) = CC(=O)Nc1cccc(C2CC2)c1 + methylamine (CN): exchange of groups with methane | 6.5
- NCC(=O)Nc1cccc(C2CC2)c1 + chlorine (ClCl) = NCC(=O)Nc1cc(Cl)cc(C2CC2)c1 + hydrogen chloride (Cl): chlorination of the aromatic ring | -30.0
- NCC(=O)Nc1cccc(C2CC2)c1 + hydrogen ([H][H]) = CC(C)c1cccc(NC(=O)CN)c1: opening of the three-membered ring with hydrogen | -37.0
- NCC(=O)Nc1cccc(C2CC2)c1 + chlorine (ClCl) = NC(Cl)C(=O)Nc1cccc(C2CC2)c1 + hydrogen chloride (Cl): chlorination of a saturated carbon | -29.1
- NCC(=O)Nc1cccc(C2CC2)c1 + chlorine (ClCl) = NCC(=O)Nc1cc(C2CC2)ccc1Cl + hydrogen chloride (Cl): chlorination of the aromatic ring | -30.3
- NCC(=O)Nc1cccc(C2CC2)c1 + methane (C) = ethylamine (CCN) + O=CNc1cccc(C2CC2)c1: exchange of groups with methane | 10.5
- NCC(=O)Nc1cccc(C2CC2)c1 + nitric acid (O[N+](=O)[O-]) = NCC(=O)Nc1cccc(C2CC2)c1[N+](=O)[O-] + water (O): nitration of the aromatic ring with nitric acid | -27.3
- NCC(=O)Nc1cccc(CO)c1 + chlorine (ClCl) = NCC(=O)Nc1ccc(Cl)c(CO)c1 + hydrogen chloride (Cl): chlorination of the aromatic ring | -29.7
- NCC(=O)Nc1cccc(CO)c1 + chlorine (ClCl) = NCC(=O)Nc1cc(CO)ccc1Cl + hydrogen chloride (Cl): chlorination of the aromatic ring | -29.9
- NCC(=O)Nc1cccc(CO)c1 + methane (C) = methanol (CO) + Cc1cccc(NC(=O)CN)c1: exchange of groups with methane | 4.8
- NCC(=O)Nc1cccc(CO)c1 + nitric acid (O[N+](=O)[O-]) = NCC(=O)Nc1cc(CO)cc([N+](=O)[O-])c1 + water (O): nitration of the aromatic ring with nitric acid | -30.7
- NCC(=O)Nc1cccc(CO)c1 = NCC(=O)Nc1cccc(C=O)c1 + hydrogen ([H][H]): loss of hydrogen from the alcohol | 13.4
- NCC(=O)Nc1cccc(CO)c1 + water (O) = glycine (NCC(=O)O) + Nc1cccc(CO)c1: hydrolysis of the C(=O)-N bond | 4.2
- NCC(=O)Nc1cccc(CO)c1 + nitric acid (O[N+](=O)[O-]) = NCC(=O)Nc1ccc([N+](=O)[O-])c(CO)c1 + water (O): nitration of the aromatic ring with nitric acid | -30.8
- NCC(=O)Nc1cccc(CO)c1 + chlorine (ClCl) = NC(Cl)C(=O)Nc1cccc(CO)c1 + hydrogen chloride (Cl): chlorination of a saturated carbon | -30.3
- NCC(=O)Nc1cccc(Cc2ccccc2)c1 + methane (C) = ethylamine (CCN) + O=CNc1cccc(Cc2ccccc2)c1: exchange of groups with methane | 11.0
- NCC(=O)Nc1cccc(Cc2ccccc2)c1 + nitric acid (O[N+](=O)[O-]) = NCC(=O)Nc1cc(Cc2ccccc2)cc([N+](=O)[O-])c1 + water (O): nitration of the aromatic ring with nitric acid | -31.1
- NCC(=O)Nc1cccc(Cc2ccccc2)c1 + chlorine (ClCl) = NCC(=O)Nc1cccc(Cc2ccccc2)c1Cl + hydrogen chloride (Cl): chlorination of the aromatic ring | -30.3
- NCC(=O)Nc1cccc(Cc2ccccc2)c1 + methane (C) = Cc1cccc(NC(=O)CN)c1 + toluene (Cc1ccccc1): exchange of groups with methane | 2.7
- NCC(=O)Nc1cccc(Cc2ccccc2)c1 + chlorine (ClCl) = NCC(=O)Nc1cc(Cl)cc(Cc2ccccc2)c1 + hydrogen chloride (Cl): chlorination of the aromatic ring | -29.6
- NCC(=O)Nc1cccc(Cc2ccccc2)c1 + chlorine (ClCl) = NCC(=O)Nc1cccc(C(Cl)c2ccccc2)c1 + hydrogen chloride (Cl): chlorination of a saturated carbon | -28.1
- NCC(=O)Nc1cccc(Cc2ccccc2)c1 + nitric acid (O[N+](=O)[O-]) = NCC(=O)Nc1cccc(Cc2ccc([N+](=O)[O-])cc2)c1 + water (O): nitration of the aromatic ring with nitric acid | -31.4
- NCC(=O)Nc1cccc(Cc2ccccc2)c1 + water (O) = glycine (NCC(=O)O) + Nc1cccc(Cc2ccccc2)c1: hydrolysis of the C(=O)-N bond | 4.3